## Isomers (calculated, gas phase, 298.15 K)

### C4H6N2O2 (±0.4 kcal/mol)

| isomer | enthalpy above the lowest of these (kcal/mol) |
| --- | --- |
| COC(=O)NCC#N | 0.0 |
| CNC(=O)OCC#N | 0.8 |
| N#CCOCC(N)=O | 9.7 |
| N#CCC(=N)OCO | 11.5 |
| CC(=O)ONCC#N | 36.6 |
| C#CCNC[N+](=O)[O-] | 108.0 |

### C11H12F3NO2S (±0.3 kcal/mol)

| isomer | enthalpy above the lowest of these (kcal/mol) |
| --- | --- |
| C/N=C(\Cc1ccc(C(F)(F)F)cc1)S(C)(=O)=O | 0.0 |
| C/N=C(/Cc1ccc(C(F)(F)F)cc1)S(C)(=O)=O | 2.7 |

### C11H10O2 (±0.2 kcal/mol)

| isomer | enthalpy above the lowest of these (kcal/mol) |
| --- | --- |
| C=C/C=C/c1cccc(C(=O)O)c1 | 0.0 |
| C=C/C=C\c1cccc(C(=O)O)c1 | 2.5 |

### C6H6FN (±0.18 kcal/mol)

| isomer | enthalpy above the lowest of these (kcal/mol) |
| --- | --- |
| CC#C/N=C/C=C/F | 0.0 |
| CC#C/N=C/C=C\F | 0.1 |
| CC#C/N=C\C=C\F | 0.6 |
| CC#C/N=C\C=C/F | 0.8 |

### C7H12N2O2S (±0.2 kcal/mol)

| isomer | enthalpy above the lowest of these (kcal/mol) |
| --- | --- |
| C=C[C@@H](N/C=C\[S@@](C)=O)C(N)=O | 0.0 |
| C=C[C@@H](N/C=C\[S@](C)=O)C(N)=O | 1.4 |
| C=C[C@@H](N/C=C/[S@@](C)=O)C(N)=O | 3.3 |
| C=C[C@@H](N/C=C/[S@](C)=O)C(N)=O | 4.2 |

### C2H4N6O2 (±0.5 kcal/mol)

| isomer | enthalpy above the lowest of these (kcal/mol) |
| --- | --- |
| NC(=O)n1nnnc1NO | 0.0 |
| NNc1n[nH]c([N+](=O)[O-])n1 | 43.9 |
| NCn1nnc([N+](=O)[O-])n1 | 51.1 |
| NN/C(=N\O)c1nnon1 | 67.5 |

### C16H30N6S (±0.3 kcal/mol)

| isomer | enthalpy above the lowest of these (kcal/mol) |
| --- | --- |
| CN(C)[C@@](C)(c1nn[nH]n1)[C@H]1CNCC[C@@H]2CCCCS[C@H]2C1 | 0.0 |
| CN(C)[C@@](C)(c1nn[nH]n1)[C@@H]1CNCC[C@H]2CCCCS[C@@H]2C1 | 0.7 |
| CN(C)[C@@](C)(c1nn[nH]n1)[C@@H]1CNCC[C@@H]2CCCCS[C@H]2C1 | 1.3 |
| CN(C)[C@@](C)(c1nn[nH]n1)[C@@H]1CNCC[C@@H]2CCCCS[C@@H]2C1 | 2.9 |

### C6H9FO (±0.18 kcal/mol)

| isomer | enthalpy above the lowest of these (kcal/mol) |
| --- | --- |
| OC/C=C/[C@@H]1C[C@@H]1F | 0.0 |
| OC/C=C/[C@@H]1C[C@H]1F | 0.2 |
| OC/C=C\[C@@H]1C[C@@H]1F | 1.6 |
| OC/C=C\[C@@H]1C[C@H]1F | 2.6 |